Conformers, calculated (isolated molecules, atoms numbered as in the SMILES, hydrogens last, machine-learned potential, ±0.4 kJ/mol)

CS[C@@H](N)C(=O)NCC(=O)O:

| conformer | shape | ΔE (kJ/mol) |
| --- | --- | --- |
| 1 | C1-S2-C3-N4 -70°; S2-C3-N4-H16 -36°; S2-C3-C5-O6 -109°; C3-C5-N7-C8 -179°; C5-N7-C8-C9 75°; hydrogen bond O11-H···O6 1.78 Å | 0.0 |
| 2 | C1-S2-C3-N4 164°; S2-C3-N4-H16 -48°; S2-C3-C5-O6 84°; C3-C5-N7-C8 170°; C5-N7-C8-C9 78°; hydrogen bond O11-H···O6 1.75 Å | 0.3 |
| 3 | C1-S2-C3-N4 -62°; S2-C3-N4-H16 -49°; S2-C3-C5-O6 83°; C3-C5-N7-C8 -165°; C5-N7-C8-C9 78°; hydrogen bond N7-H···N4 2.17 Å | 2.3 |
| 4 | C1-S2-C3-N4 -66°; S2-C3-N4-H16 -164°; S2-C3-C5-O6 77°; C3-C5-N7-C8 -180°; C5-N7-C8-C9 171° | 2.9 |
| 5 | C1-S2-C3-N4 -64°; S2-C3-N4-H16 -169°; S2-C3-C5-O6 -139°; C3-C5-N7-C8 -175°; C5-N7-C8-C9 75° | 3.1 |

CC(C)(C)[C@@H](c1cnc(Cl)cn1)[C@@]1(C)CC[C@@H](C(F)(F)F)N1:

| conformer | shape | ΔE (kJ/mol) |
| --- | --- | --- |
| 1 | C1-C2-C5-C6 -84°; C2-C5-C6-C7 -117°; C2-C5-C13-C14 49°; C16-C17-C18-F19 48°; hydrogen bond N22-H···N12 2.12 Å | 0.0 |
| 2 | C1-C2-C5-C6 68°; C2-C5-C6-C7 -99°; C2-C5-C13-C14 -172°; C16-C17-C18-F19 -67° | 4.1 |
| 3 | C1-C2-C5-C6 65°; C2-C5-C6-C7 -103°; C2-C5-C13-C14 -50°; C16-C17-C18-F19 172° | 5.2 |
| 4 | C1-C2-C5-C6 178°; C2-C5-C6-C7 75°; C2-C5-C13-C14 70°; C16-C17-C18-F19 54° | 6.9 |

CC(C)(C)[C@@H](c1cnc(Cl)cn1)[C@@]1(C)CC[C@H](C(F)(F)F)N1:

| conformer | shape | ΔE (kJ/mol) |
| --- | --- | --- |
| 1 | C1-C2-C5-C6 37°; C2-C5-C6-C7 -112°; C2-C5-C13-C14 51°; C16-C17-C18-F19 -57°; hydrogen bond N22-H···N12 2.16 Å | 0.0 |
| 2 | C1-C2-C5-C6 -53°; C2-C5-C6-C7 -98°; C2-C5-C13-C14 -49°; C16-C17-C18-F19 -177° | 4.5 |
| 3 | C1-C2-C5-C6 33°; C2-C5-C6-C7 70°; C2-C5-C13-C14 54°; C16-C17-C18-F19 -177° | 8.7 |
| 4 | C1-C2-C5-C6 35°; C2-C5-C6-C7 71°; C2-C5-C13-C14 52°; C16-C17-C18-F19 180° | 8.8 |
| 5 | C1-C2-C5-C6 -80°; C2-C5-C6-C7 -124°; C2-C5-C13-C14 -71°; C16-C17-C18-F19 63° | 9.7 |

CC(C)(C)[C@@H](c1cnc(Cl)cn1)[C@]1(C)CC[C@@H](C(F)(F)F)N1:

| conformer | shape | ΔE (kJ/mol) |
| --- | --- | --- |
| 1 | C1-C2-C5-C6 -83°; C2-C5-C6-C7 -131°; C2-C5-C13-C14 48°; C16-C17-C18-F19 170° | 0.0 |
| 2 | C1-C2-C5-C6 -55°; C2-C5-C6-C7 -102°; C2-C5-C13-C14 -49°; C16-C17-C18-F19 174° | 1.9 |
| 3 | C1-C2-C5-C6 -56°; C2-C5-C6-C7 -101°; C2-C5-C13-C14 -50°; C16-C17-C18-F19 56° | 2.7 |
| 4 | C1-C2-C5-C6 35°; C2-C5-C6-C7 -126°; C2-C5-C13-C14 56°; C16-C17-C18-F19 -56° | 4.2 |
| 5 | C1-C2-C5-C6 -58°; C2-C5-C6-C7 72°; C2-C5-C13-C14 -50°; C16-C17-C18-F19 -180° | 7.6 |

COc1ccc(CN)cc1:

| conformer | shape | ΔE (kJ/mol) |
| --- | --- | --- |
| 1 | C1-O2-C3-C4 180°; C5-C6-C7-N8 -49°; C6-C7-N8-H18 179° | 0.0 |
| 2 | C1-O2-C3-C4 179°; C5-C6-C7-N8 89°; C6-C7-N8-H18 -58° | 0.1 |

CS[C@@]1(NC(=O)C2(NC(C)=O)CCCC2)COC[C@H]2CCCC[C@@H]21:

| conformer | shape | ΔE (kJ/mol) |
| --- | --- | --- |
| 1 | C1-S2-C3-N4 -60°; S2-C3-N4-C5 179°; C3-N4-C5-O6 -3°; N4-C5-C7-N8 -177°; C5-C7-N8-C9 -176°; hydrogen bond N8-H···O6 2.02 Å | 0.0 |
| 2 | C1-S2-C3-N4 74°; S2-C3-N4-C5 171°; C3-N4-C5-O6 11°; N4-C5-C7-N8 156°; C5-C7-N8-C9 -60° | 14.0 |
| 3 | C1-S2-C3-N4 -171°; S2-C3-N4-C5 72°; C3-N4-C5-O6 17°; N4-C5-C7-N8 -38°; C5-C7-N8-C9 173° | 16.4 |
| 4 | C1-S2-C3-N4 -164°; S2-C3-N4-C5 180°; C3-N4-C5-O6 7°; N4-C5-C7-N8 -37°; C5-C7-N8-C9 173° | 16.8 |
| 5 | C1-S2-C3-N4 -173°; S2-C3-N4-C5 84°; C3-N4-C5-O6 -1°; N4-C5-C7-N8 -23°; C5-C7-N8-C9 -65° | 26.3 |